Electron affinities of radicals (calculated, gas phase, 298.15 K, ±0.6 kcal/mol)

| radical | anion | electron affinity (kcal/mol) |
| --- | --- | --- |
| [O]CCOC(=O)c1cccc(-c2ccccc2)c1 | O=C(OCC[O-])c1cccc(-c2ccccc2)c1 | 51.4 |
| [O]CCOC(=O)c1cccc(CO)c1 | O=C(OCC[O-])c1cccc(CO)c1 | 52.4 |
| [O]CCOC(=O)c1cccc(F)c1 | O=C(OCC[O-])c1cccc(F)c1 | 52.7 |
| [O]CCOC(=O)c1cccc(C(F)(F)F)c1 | O=C(OCC[O-])c1cccc(C(F)(F)F)c1 | 54.5 |
| [O]Cc1cccc(C(=O)OCCl)c1 | O=C(OCCl)c1cccc(C[O-])c1 | 56.4 |
| [O]Cc1cccc(C(=O)OCCO)c1 | O=C(OCCO)c1cccc(C[O-])c1 | 56.9 |
| [O]c1cccc(C(=O)OCC2CC2)c1 | O=C(OCC1CC1)c1cccc([O-])c1 | 59.0 |
| [O]CCOC(=O)c1cccc([N+](=O)[O-])c1 | O=C(OCC[O-])c1cccc([N+](=O)[O-])c1 | 59.9 |
| O=C(OCCl)c1cccc([S])c1 | O=C(OCCl)c1cccc([S-])c1 | 62.8 |
| [O]c1cccc(C(=O)OCCl)c1 | O=C(OCCl)c1cccc([O-])c1 | 63.3 |